Bond dissociation enthalpies of CC(=O)SC[SiH3], calculated (isolated molecules, 298.15 K, machine-learned potential, ±0.4 kcal/mol)

bond: radicals formed; bond dissociation enthalpy (kcal/mol)
C-C: [CH3] + O=[C]SC[SiH3]; 84.1
C-S: C[C]=O + [SiH3]C[S]; 73.6
C-S: CC(=O)[S] + [CH2][SiH3]; 75.4
C-Si: [CH2]SC(C)=O + [SiH3]; 80.7
C-H: [CH2]C(=O)SC[SiH3] + [H]; 97.0
C-H: CC(=O)S[CH][SiH3] + [H]; 90.5
Si-H: CC(=O)SC[SiH2] + [H]; 92.0